Computed positions (Å), a relaxed molecule. Atoms in the order of the SMILES, hydrogens last

atom x y z
C1 1.068 -3.197 0.911
O2 1.436 -1.902 1.334
C3 0.369 -1.216 1.951
C4 0.709 0.255 1.909
N5 0.835 0.667 0.524
C6 0.113 1.674 0.008
O7 -0.583 2.447 0.654
C8 0.193 1.799 -1.511
N9 -0.600 2.892 -1.992
S10 -0.442 0.260 -2.329
C11 -2.031 0.211 -1.494
O12 0.353 -0.892 -1.811
H13 0.702 -3.798 1.749
H14 1.957 -3.663 0.498
H15 0.298 -3.142 0.137
H16 -0.562 -1.397 1.400
H17 0.234 -1.556 2.984
H18 -0.070 0.855 2.374
H19 1.646 0.427 2.438
H20 1.190 -0.030 -0.122
H21 1.236 1.826 -1.830
H22 -0.068 3.531 -2.559
H23 -0.982 3.381 -1.189
H24 -2.552 1.146 -1.681
H25 -2.577 -0.625 -1.923
H26 -1.869 0.051 -0.429

Bonds of each atom but hydrogen, with their lengths:
C1: O2 1.411, H13 1.094, H14 1.085, H15 1.093
O2: C1 1.411, C3 1.411
C3: O2 1.411, C4 1.510, H16 1.097, H17 1.096
C4: C3 1.510, N5 1.450, H18 1.088, H19 1.090
N5: C4 1.450, C6 1.342, H20 1.014
C6: N5 1.342, O7 1.224, C8 1.526
O7: C6 1.224
C8: C6 1.526, N9 1.433, S10 1.855, H21 1.091
N9: C8 1.433, H22 1.006, H23 1.015
S10: C8 1.855, C11 1.796, O12 1.492
C11: S10 1.796, H24 1.087, H25 1.087, H26 1.089
O12: S10 1.492

Double bonds: C6=O7, S10=O12

SMILES: COCCNC(=O)[C@H](N)[S@](C)=O